A relaxed molecule: calculated positions (Å); atoms in no particular order

atom x y z
C1 -0.380 1.031 -1.972
H2 1.535 0.916 -3.032
C3 -2.448 -1.284 0.153
C4 -1.232 1.221 0.380
H5 2.413 -1.395 -2.065
C6 -1.754 -0.744 -0.918
H7 3.740 -2.360 -0.211
H8 -0.913 1.011 -2.918
C9 2.519 -0.854 -1.134
C10 1.096 0.973 -2.041
O11 0.414 2.196 -1.775
C12 2.101 1.030 0.263
H13 -2.925 -2.250 0.098
H14 -1.685 -1.299 -1.845
O15 -3.747 -2.220 2.334
H16 -2.020 1.233 2.392
N17 -3.250 -1.112 2.470
C18 3.265 -1.394 -0.096
H19 1.667 2.003 0.440
C20 -2.519 -0.549 1.328
N21 3.448 -0.787 1.081
H22 -0.765 2.192 0.451
C23 1.913 0.386 -0.952
C24 2.872 0.405 1.238
C25 -1.135 0.502 -0.808
C26 -1.929 0.697 1.461
H27 3.034 0.888 2.192
O28 -3.317 -0.438 3.487

Bonds of each atom but hydrogen, with their lengths:
C1: H8 1.086, C10 1.479, O11 1.424, C25 1.485
C3: C6 1.386, H13 1.079, C20 1.388
C4: H22 1.080, C25 1.392, C26 1.389
C6: C3 1.386, H14 1.083, C25 1.396
C9: H5 1.082, C18 1.388, C23 1.392
C10: C1 1.479, H2 1.085, O11 1.425, C23 1.483
O11: C1 1.424, C10 1.425
C12: H19 1.080, C23 1.388, C24 1.391
O15: N17 1.222
N17: O15 1.222, C20 1.468, O28 1.222
C18: H7 1.083, C9 1.388, N21 1.337
C20: C3 1.388, N17 1.468, C26 1.385
N21: C18 1.337, C24 1.333
C23: C9 1.392, C10 1.483, C12 1.388
C24: C12 1.391, N21 1.333, H27 1.082
C25: C1 1.485, C4 1.392, C6 1.396
C26: C4 1.389, H16 1.078, C20 1.385
O28: N17 1.222

Double bond: O15=N17
Aromatic bonds: C3:C6, C3:C20, C4:C25, C4:C26, C6:C25, C9:C18, C9:C23, C12:C23, C12:C24, C18:N21, C20:C26, N21:C24

SMILES: O=[N+]([O-])c1ccc([C@H]2O[C@H]2c2ccncc2)cc1

Atoms in the order of the SMILES: O15, N17, O28, C20, C26, C4, C25, C1, O11, C10, C23, C12, C24, N21, C18, C9, C6, C3